Relaxed molecules: calculated positions (bohr); atoms in the order of the SMILES, hydrogens last

atom	x (bohr)	y (bohr)	z (bohr)
C1	4.451	6.748	-1.666
O2	4.352	4.148	-2.396
C3	2.924	2.689	-0.879
O4	1.814	3.500	0.947
C5	2.942	0.046	-1.760
C6	1.444	-1.758	-0.812
C7	-0.478	-1.508	1.248
N8	-2.317	-3.554	1.103
C9	-3.835	-3.615	3.388
C10	-3.944	-3.211	-1.083
H11	5.199	6.927	0.237
H12	2.574	7.579	-1.729
H13	5.691	7.653	-3.024
H14	4.258	-0.390	-3.255
H15	1.629	-3.651	-1.574
H16	-1.380	0.359	1.196
H17	0.488	-1.634	3.067
H18	-2.624	-3.945	5.019
H19	-4.877	-1.839	3.694
H20	-5.198	-5.151	3.267
H21	-2.821	-3.183	-2.806
H22	-5.274	-4.776	-1.204
H23	-5.021	-1.433	-0.981

SMILES: COC(=O)/C=C\CN(C)C


atom	x (bohr)	y (bohr)	z (bohr)
O1	-1.384	2.513	-7.169
C2	0.587	0.684	-7.096
C3	0.186	-0.945	-4.783
C4	0.373	0.545	-2.330
C5	-0.069	-1.119	-0.029
C6	-0.043	0.279	2.472
Cl7	3.062	1.645	2.968
C8	-0.767	-1.391	4.687
C9	-0.937	-0.066	7.238
O10	1.401	0.153	8.512
H11	-1.127	3.576	-8.610
H12	0.552	-0.483	-8.800
H13	2.430	1.616	-6.986
H14	1.593	-2.457	-4.796
H15	-1.671	-1.838	-4.928
H16	2.234	1.425	-2.205
H17	-1.013	2.072	-2.358
H18	-1.927	-2.014	-0.189
H19	1.325	-2.642	0.043
H20	-1.292	1.916	2.385
H21	0.540	-2.978	4.832
H22	-2.632	-2.162	4.231
H23	-1.827	1.789	6.999
H24	-2.139	-1.167	8.493
H25	2.542	1.043	7.418

SMILES: OCCCC[C@H](Cl)CCO


atom	x (bohr)	y (bohr)	z (bohr)
O1	1.487	-3.528	3.430
C2	1.912	-4.106	0.861
C3	3.351	-2.031	-0.506
C4	1.968	0.435	-0.602
N5	-0.035	0.829	0.664
C6	-1.250	3.275	0.398
C7	-3.951	2.892	-0.482
O8	-4.057	1.728	-2.887
H9	0.458	-2.024	3.411
H10	0.124	-4.458	-0.119
H11	3.004	-5.847	0.819
H12	5.170	-1.715	0.424
H13	3.778	-2.619	-2.438
H14	2.771	1.923	-1.798
H15	-1.277	4.193	2.245
H16	-0.241	4.489	-0.942
H17	-4.882	4.716	-0.683
H18	-4.981	1.781	0.920
H19	-3.346	0.068	-2.714

SMILES: OCC/C=N/CCO


atom	x (bohr)	y (bohr)	z (bohr)
C1	3.377	-5.428	-0.103
O2	2.722	-2.866	-0.665
C3	0.304	-2.077	-0.424
C4	-1.690	-3.836	0.560
S5	-1.987	-3.940	3.998
C6	-2.412	-0.630	4.543
O7	0.517	-4.619	5.065
N8	-0.313	0.168	-0.988
C9	1.689	1.846	-1.895
N10	0.796	4.376	-2.365
C11	-0.138	5.567	-0.080
C12	-1.097	4.442	-4.350
H13	2.553	-6.704	-1.494
H14	2.800	-5.929	1.802
H15	5.419	-5.503	-0.254
H16	-1.391	-5.796	0.017
H17	-3.518	-3.205	-0.138
H18	-2.671	-0.431	6.572
H19	-4.075	0.029	3.530
H20	-0.741	0.387	3.915
H21	3.212	1.936	-0.504
H22	2.484	1.091	-3.644
H23	1.332	5.533	1.364
H24	-0.604	7.531	-0.480
H25	-1.829	4.632	0.678
H26	-2.835	3.434	-3.831
H27	-1.571	6.402	-4.766
H28	-0.330	3.584	-6.058

SMILES: CO/C(C[S@](C)=O)=N\CN(C)C